# Tautomers (calculated, gas phase, 298.15 K, ±2 kJ/mol)

tautomer A	tautomer B	ΔH (A to B) (kJ/mol)	ΔG (A to B) (kJ/mol)
O=C(CC1CCC1)OO[N+](=O)[O-]	O=[N+]([O-])OOC(O)=CC1CCC1	93.7	93.0